Binding of pairs of molecules, calculated (isolated molecules, best geometry found, against the relaxed molecules far apart, machine-learned potential, ±0.1 kcal/mol):

| pair | energy gained on contact (kcal/mol) |
| --- | --- |
| OB(O)OCCl with CS | 3.3 |
| C[C@@H](F)C1CC1 with Nc1ccccc1 | 5.6 |
| CN(C)/C=C/Br with CC(N)=O | 7.9 |
| PCCl with NC=O | 6.7 |
| CC(=O)/C=C/Br with CNC(C)=O | 7.5 |
| CSCC=S with C#C | 3.1 |
| C[C@@H](N)[N+](=O)[O-] with C | 2.1 |
| COCOC[SiH3] with CC(C)=O | 4.5 |
| C=NCC=O with ClC(Cl)Cl | 5.4 |
| c1ccccc1 with c1ccc2[nH]ccc2c1 | 5.5 |
| N#CC[C@@H](O)Cl with CNC | 13.1 |
| C=CC(F)(F)F with CO | 4.0 |